# Heats of reaction (calculated, gas phase, 298.15 K, ±3 kJ/mol)

| reaction | ΔH (kJ/mol) | Gibbs energy of reaction (kJ/mol) | log10 K |
| --- | --- | --- | --- |
| FC(F)(F)C(Oc1ccnnc1)c1ncon1 + O[N+](=O)[O-] (nitric acid) = O=[N+]([O-])c1nnccc1OC(c1ncon1)C(F)(F)F + O (water) | -87 | -81 | 14.2 |
| FC(F)(F)C(Oc1ccnnc1)c1ncon1 + ClCl (chlorine) = FC(F)(F)C(Cl)(Oc1ccnnc1)c1ncon1 + Cl (hydrogen chloride) | -95 | -90 | 15.8 |
| FC(F)(F)C(Oc1ccnnc1)c1ncon1 + O[N+](=O)[O-] (nitric acid) = O=[N+]([O-])c1cnncc1OC(c1ncon1)C(F)(F)F + O (water) | -80 | -73 | 12.8 |
| FC(F)(F)C(Oc1ccnnc1)c1ncon1 + ClCl (chlorine) = FC(F)(F)C(Oc1ccnnc1Cl)c1ncon1 + Cl (hydrogen chloride) | -114 | -111 | 19.4 |
| FC(F)(F)C(Oc1ccnnc1)c1ncon1 + ClCl (chlorine) = FC(F)(F)C(Oc1cnnc(Cl)c1)c1ncon1 + Cl (hydrogen chloride) | -121 | -117 | 20.6 |
| FC(F)(F)C(Oc1ccnnc1)c1ncon1 + C (methane) = CC(F)(F)F + c1cc(OCc2ncon2)cnn1 | -17 | -24 | 4.2 |
| FC(F)(F)C1CCC2CCCCC2C1 + ClCl (chlorine) = FC(F)(F)C1(Cl)CCC2CCCCC2C1 + Cl (hydrogen chloride) | -118 | -113 | 19.7 |
| FC(F)(F)C1CCC2CCCCC2C1 + ClCl (chlorine) = FC(F)(F)C1CC2CCCCC2CC1Cl + Cl (hydrogen chloride) | -118 | -115 | 20.1 |
| FC(F)(F)C1CCC2CCCCC2C1 + C (methane) = CC1CCC2CCCCC2C1 + FC(F)F (fluoroform) | 42 | 35 | -6.1 |
| FC(F)(F)C1CCCC2SCCCC21 + ClCl (chlorine) = FC(F)(F)C1CCCC2SC(Cl)CCC21 + Cl (hydrogen chloride) | -125 | -122 | 21.4 |
| FC(F)(F)C1CCCC2SCCCC21 + C (methane) = CC1CCCC2SCCCC12 + FC(F)F (fluoroform) | 45 | 39 | -6.8 |
| FC(F)(F)C1CCCC2SCCCC21 + ClCl (chlorine) = FC(F)(F)C1CCCC2SCC(Cl)CC21 + Cl (hydrogen chloride) | -133 | -130 | 22.7 |
| FC(F)(F)C1CCCC2SCCCC21 + OO (hydrogen peroxide) = O=S1CCCC2C1CCCC2C(F)(F)F + O (water) | -216 | -210 | 36.8 |
| FC(F)(F)C1CCCCC1OCC1CCCc2nnsc21 + C (methane) = CC1CCCCC1OCC1CCCc2nnsc21 + FC(F)F (fluoroform) | 35 | 26 | -4.6 |
| FC(F)(F)C1CCCCC1OCC1CCCc2nnsc21 + ClCl (chlorine) = FC(F)(F)C1CCCCC1OCC1c2snnc2CCC1Cl + Cl (hydrogen chloride) | -127 | -124 | 21.8 |
| FC(F)(F)C1CCCCC1OCC1CCCc2nnsc21 + ClCl (chlorine) = FC(F)(F)C1CCC(Cl)CC1OCC1CCCc2nnsc21 + Cl (hydrogen chloride) | -124 | -122 | 21.4 |
| FC(F)(F)C1CCCCC1OCC1CCCc2nnsc21 + C (methane) = CC1CCCc2nnsc21 + COC1CCCCC1C(F)(F)F | 29 | 13 | -2.2 |
| FC(F)(F)C1CCCCCO1 + ClCl (chlorine) = FC(F)(F)C1CCCC(Cl)CO1 + Cl (hydrogen chloride) | -130 | -128 | 22.4 |
| FC(F)(F)C1CCCCCO1 + C (methane) = CC1CCCCCO1 + FC(F)F (fluoroform) | 28 | 21 | -3.6 |
| FC(F)(F)C1CCCCCO1 + ClCl (chlorine) = FC(F)(F)C1CC(Cl)CCCO1 + Cl (hydrogen chloride) | -132 | -129 | 22.5 |
| FC(F)(F)C1CCCS1 + ClCl (chlorine) = FC(F)(F)C1CCC(Cl)S1 + Cl (hydrogen chloride) | -123 | -120 | 21.1 |
| FC(F)(F)C1CCCS1 + OO (hydrogen peroxide) = O=S1CCCC1C(F)(F)F + O (water) | -207 | -202 | 35.4 |
| FC(F)(F)C1CCCS1 + C (methane) = CC1CCCS1 + FC(F)F (fluoroform) | 31 | 23 | -4.0 |
| FC(F)(F)C1CCCS1 + ClCl (chlorine) = FC(F)(F)C1SCCC1Cl + Cl (hydrogen chloride) | -120 | -117 | 20.5 |
| FC(F)(F)C1CCON1 + ClCl (chlorine) = FC(F)(F)C1(Cl)CCON1 + Cl (hydrogen chloride) | -113 | -110 | 19.2 |
| FC(F)(F)C1CCON1 + C (methane) = CC1CCON1 + FC(F)F (fluoroform) | 26 | 19 | -3.3 |
| FC(F)(F)C1CCON1 + ClCl (chlorine) = FC(F)(F)C1NOCC1Cl + Cl (hydrogen chloride) | -108 | -106 | 18.6 |
| FC(F)(F)C1CCSCC1 + OO (hydrogen peroxide) = O=S1CCC(C(F)(F)F)CC1 + O (water) | -218 | -212 | 37.2 |
| FC(F)(F)C1CCSCC1 + ClCl (chlorine) = FC(F)(F)C1CCSC(Cl)C1 + Cl (hydrogen chloride) | -123 | -121 | 21.1 |
| FC(F)(F)C1CCSCC1 + C (methane) = CC1CCSCC1 + FC(F)F (fluoroform) | 37 | 30 | -5.3 |
| FC(F)(F)C1CCSCC1 + ClCl (chlorine) = FC(F)(F)C1CCSCC1Cl + Cl (hydrogen chloride) | -112 | -109 | 19.1 |